Enthalpies of isomers (calculated, isolated molecules, 298.15 K):

C9H15NOSi (±0.9 kJ/mol):

isomer,enthalpy above the lowest of these (kJ/mol)
C[Si](C)(C)[C@H]1CC[C@@H](C#N)C1=O,0.0
C[Si](C)(C)[C@H]1CC[C@H](C#N)C1=O,1.1

C7H14ClNO (±1.9 kJ/mol):

isomer,enthalpy above the lowest of these (kJ/mol)
CC(C)N1CCO[C@H](Cl)C1,111.8
CC(=O)NCCCCCCl,0.0

C12H13ClO (±1 kJ/mol):

isomer,enthalpy above the lowest of these (kJ/mol)
O/C(=C/c1ccc(Cl)cc1)CC1CC1,8.9
O/C(=C\c1ccc(Cl)cc1)CC1CC1,0.0

C9H14O4 (±2 kJ/mol):

isomer,enthalpy above the lowest of these (kJ/mol)
C=C[C@H](CCO)O/C=C\CC(=O)O,234.9
CC(=O)O[C@H]1CCCC[C@@H]1C(=O)O,0.0